## Electron affinities of radicals, calculated (isolated molecules, 298.15 K, from a machine-learned potential, ±1.9 kJ/mol)

| radical | anion | electron affinity (kJ/mol) |
| --- | --- | --- |
| [NH]C1CCSCC1F | [NH-]C1CCSCC1F | 128.2 |
| N#C[CH]NCC(=O)O | N#C[CH-]NCC(=O)O | 159.4 |
| C=CCC=CC(=O)[CH]O | C=CCC=CC(=O)[CH-]O | 166.4 |
| N#CCN[CH]C(=O)O | N#CCN[CH-]C(=O)O | 168.9 |
| [O]N=Cc1csnn1 | [O-]N=Cc1csnn1 | 222.1 |
| C=CCC=CC(=O)C[O] | C=CCC=CC(=O)C[O-] | 227.1 |
| [C]#CCCCCN=[N+]=[N-] | [C-]#CCCCCN=[N+]=[N-] | 302.8 |
| [C]#Cc1nnns1 | [C-]#Cc1nnns1 | 412.5 |